Calculated conformers (isolated molecules, atoms numbered as in the SMILES, hydrogens last, ±0.4 kJ/mol)

O=C1NC(=O)[C@@H](B(O)O)[C@H]1[C@@H]1CO1

| conformer | shape | energy above the lowest (kJ/mol) |
| --- | --- | --- |
| 1 | C4-C6-B7-O8 -3°; C6-B7-O8-H16 -4°; C6-B7-O9-H17 178°; C6-C10-C11-C12 42°; hydrogen bond O8-H···O5 2.06 Å | 0.0 |
| 2 | C4-C6-B7-O8 -19°; C6-B7-O8-H16 3°; C6-B7-O9-H17 176°; C6-C10-C11-C12 -101°; hydrogen bond O8-H···O5 1.93 Å | 0.5 |
| 3 | C4-C6-B7-O8 133°; C6-B7-O8-H16 -17°; C6-B7-O9-H17 12°; C6-C10-C11-C12 144°; hydrogen bond O8-H···O13 1.86 Å; hydrogen bond O9-H···O5 2.08 Å | 6.3 |
| 4 | C4-C6-B7-O8 27°; C6-B7-O8-H16 -176°; C6-B7-O9-H17 -10°; C6-C10-C11-C12 46° | 17.4 |
| 5 | C4-C6-B7-O8 21°; C6-B7-O8-H16 -177°; C6-B7-O9-H17 -177°; C6-C10-C11-C12 43° | 20.6 |

O=C1NC(=O)[C@@H](B(O)O)[C@H]1[C@H]1CO1

| conformer | shape | energy above the lowest (kJ/mol) |
| --- | --- | --- |
| 1 | C4-C6-B7-O8 -27°; C6-B7-O8-H16 4°; C6-B7-O9-H17 -6°; C6-C10-C11-C12 -152°; hydrogen bond O8-H···O5 1.95 Å; hydrogen bond O9-H···O13 1.93 Å | 0.0 |
| 2 | C4-C6-B7-O8 -120°; C6-B7-O8-H16 -5°; C6-B7-O9-H17 -179°; C6-C10-C11-C12 -52° | 16.1 |
| 3 | C4-C6-B7-O8 -133°; C6-B7-O8-H16 177°; C6-B7-O9-H17 178°; C6-C10-C11-C12 -44° | 16.7 |
| 4 | C4-C6-B7-O8 -121°; C6-B7-O8-H16 180°; C6-B7-O9-H17 -179°; C6-C10-C11-C12 -134° | 25.5 |

O=C1NC(=O)[C@@H](C(F)F)[C@@H]1[C@@H]1CO1

| conformer | shape | energy above the lowest (kJ/mol) |
| --- | --- | --- |
| 1 | C4-C6-C7-F8 -177°; C6-C10-C11-C12 37° | 0.0 |
| 2 | C4-C6-C7-F8 63°; C6-C10-C11-C12 148° | 10.4 |
| 3 | C4-C6-C7-F8 -76°; C6-C10-C11-C12 34° | 12.5 |
| 4 | C4-C6-C7-F8 -66°; C6-C10-C11-C12 142° | 17.0 |
| 5 | C4-C6-C7-F8 -178°; C6-C10-C11-C12 -101° | 18.0 |

O=C1NC(=O)[C@@H](C2CCC2)[C@@H]1[C@@H]1CO1

| conformer | shape | energy above the lowest (kJ/mol) |
| --- | --- | --- |
| 1 | C4-C6-C7-C8 171°; C6-C11-C12-C13 33° | 0.0 |
| 2 | C4-C6-C7-C8 48°; C6-C11-C12-C13 33° | 1.3 |
| 3 | C4-C6-C7-C8 -68°; C6-C11-C12-C13 149° | 3.1 |
| 4 | C4-C6-C7-C8 -71°; C6-C11-C12-C13 147° | 3.2 |
| 5 | C4-C6-C7-C8 48°; C6-C11-C12-C13 146° | 3.9 |

O=C1NC(=O)[C@@H](C2CCC2)[C@@H]1[C@H]1CO1

| conformer | shape | energy above the lowest (kJ/mol) |
| --- | --- | --- |
| 1 | C4-C6-C7-C8 -68°; C6-C11-C12-C13 -139° | 0.0 |
| 2 | C4-C6-C7-C8 65°; C6-C11-C12-C13 -140° | 0.2 |
| 3 | C4-C6-C7-C8 49°; C6-C11-C12-C13 -142° | 1.1 |
| 4 | C4-C6-C7-C8 175°; C6-C11-C12-C13 -30° | 1.5 |
| 5 | C4-C6-C7-C8 50°; C6-C11-C12-C13 -31° | 1.6 |

O=C1NC(=O)[C@@H](CCO)[C@@H]1[C@@H]1CO1

| conformer | shape | energy above the lowest (kJ/mol) |
| --- | --- | --- |
| 1 | C4-C6-C7-C8 180°; C6-C7-C8-O9 55°; C7-C8-O9-H20 -102°; C6-C10-C11-C12 144°; hydrogen bond O9-H···O13 2.05 Å | 0.0 |
| 2 | C4-C6-C7-C8 -172°; C6-C7-C8-O9 61°; C7-C8-O9-H20 64°; C6-C10-C11-C12 32° | 2.4 |
| 3 | C4-C6-C7-C8 72°; C6-C7-C8-O9 -44°; C7-C8-O9-H20 -59°; C6-C10-C11-C12 145° | 2.5 |
| 4 | C4-C6-C7-C8 -70°; C6-C7-C8-O9 80°; C7-C8-O9-H20 -57°; C6-C10-C11-C12 145°; hydrogen bond O9-H···O5 1.89 Å | 4.0 |
| 5 | C4-C6-C7-C8 -173°; C6-C7-C8-O9 62°; C7-C8-O9-H20 169°; C6-C10-C11-C12 32° | 5.2 |